Calculated reaction thermochemistry (gas phase, 298.15 K, machine-learned potential, ±0.8 kcal/mol)

| reaction | type | heat of reaction (kcal/mol) | ΔG (kcal/mol) |
| --- | --- | --- | --- |
| CC(=O)NC(CCS)C[N+](=O)[O-] + chlorine, ClCl = O=C(CCl)NC(CCS)C[N+](=O)[O-] + hydrogen chloride, Cl | chlorination of a saturated carbon | -26.8 | -25.2 |